Calculated geometry (gas phase, Å, at the energy minimum)

28
C10H15NO2
H 0.8184 -1.3806 2.4078
C 0.8434 -1.9331 1.4684
H -2.4837 1.4704 -0.0108
C 2.0163 1.9689 -1.0740
C 0.9590 -0.5491 -1.5616
N -2.4554 0.8432 -0.8049
O -0.7108 0.4192 1.5289
H 0.5555 -1.5372 -1.7394
H -1.8293 1.2701 -1.4757
O -0.3490 -1.7352 0.7236
C 1.0267 1.4571 -0.2376
H 1.7217 -1.6242 0.9000
C 0.4934 0.1942 -0.4758
H 2.4283 2.9490 -0.8784
H -2.7110 0.2666 2.1026
C 1.9454 -0.0385 -2.3950
H -1.6533 -1.0415 2.6703
H -2.6696 -0.9609 0.2216
C -0.6112 -0.3948 0.3818
C -1.7075 0.0261 2.4585
C 2.4765 1.2254 -2.1531
C -1.9334 -0.4470 -0.3956
H 0.6727 2.0296 0.6057
H 2.3012 -0.6255 -3.2300
H -1.5115 0.5880 3.3666
H -1.7769 -1.0665 -1.2765
H 0.8985 -2.9980 1.6722
H 3.2455 1.6240 -2.7995

Structure: COC(CN)(OC)c1ccccc1

50
C17H26N4OSSi
C 2.5262 3.2461 0.1420
H 2.0703 4.1781 -0.1979
C 0.2276 1.6882 -1.0588
H 0.6689 -0.8493 -0.8622
H 4.0187 1.1338 0.7104
N -3.0630 -0.9175 -3.8862
H -0.8366 2.1356 1.9871
H -0.3513 3.7144 1.3733
C -3.4418 0.1891 -4.4706
H 0.8712 1.2943 -1.8462
H 0.3002 0.4832 3.4546
H 0.3544 -1.2470 3.8291
O 3.3382 -0.1676 -0.6721
H -1.1950 -0.4298 3.6412
H 1.8165 -1.6043 1.8528
H 3.1308 3.4768 1.0209
H -2.3011 -2.5853 -1.9976
C 1.2707 -0.8932 1.2171
C 3.4139 0.2298 0.6855
H 2.1748 0.7185 2.3318
H -0.6039 0.9961 -0.9173
H -3.6691 0.3062 -5.5155
H 2.7338 -1.7102 -1.8216
C -0.8871 -2.1140 1.5368
N -0.6318 -3.1735 2.2792
C -2.4451 -1.5773 -1.6003
N -2.2145 -1.2800 -0.3770
C 2.0226 0.4529 1.2777
H 0.9345 -2.4684 -0.2304
C 1.3120 -1.4431 -0.2121
H 3.1926 2.8929 -0.6457
C -2.2997 -3.6104 0.5016
H -0.1839 2.6399 -1.4057
C 0.0243 2.7667 1.7652
C -0.1731 -0.4781 3.2660
C -3.1756 0.7427 -2.3552
C 2.7266 -1.4430 -0.7667
C -1.8348 -2.3164 0.4848
H 0.5325 2.9805 2.7074
C -2.8901 -0.5854 -2.5575
H -3.0490 -4.0571 -0.1314
N -3.5246 1.2229 -3.5856
H -0.7136 -0.0588 1.2206
H 3.3391 -2.1733 -0.2214
S -1.5407 -4.4468 1.7667
C -0.1620 -0.8198 1.7786
Si 1.1901 1.9901 0.5174
H -3.7909 2.1666 -3.7982
H -3.1532 1.3522 -1.4714
H 3.9409 -0.5480 1.2569

Structure: C[C@H](c1nscc1/N=C/c1c[nH]cn1)[C@H]1CCOC[C@H]1[Si](C)(C)C

50
C17H26N4OSSi
H 1.4541 0.2844 4.8138
C 1.7304 2.6280 2.5467
C -1.0316 1.9970 3.6421
N 0.8453 -2.9489 1.0579
H 0.4817 -0.9132 3.9603
H -0.7470 0.3602 -6.7707
H -0.7088 2.5263 4.5412
H -0.0550 1.0910 -1.0238
C 1.3151 0.7227 -4.3135
C -2.3675 0.1316 1.0020
H 0.5894 2.3638 0.0134
H -1.5556 2.7047 2.9990
H -3.3813 1.7308 -0.0385
H 2.1081 2.9607 3.5150
C 1.6909 -1.9288 -0.8521
N -0.2663 -0.7349 -5.0129
H -0.9396 -1.1459 1.9743
H 2.5826 2.2799 1.9598
H -0.8401 -1.0298 -1.0469
H 2.0844 1.2552 -3.7868
C 0.5787 -2.1776 0.0185
H 0.1570 -2.1935 -2.8590
H -2.5571 0.6181 1.9585
N 1.6803 -1.0814 -1.9709
C 2.8174 -2.5534 -0.3783
H -3.1670 -0.5943 0.8524
N 0.7748 1.1554 -5.4913
C -2.4353 1.1944 -0.0819
H 1.3058 3.4969 2.0418
O -1.4169 2.1653 0.0830
C 0.6613 -0.4514 -4.0312
Si 0.4573 1.2737 2.7710
C 0.1052 0.5269 1.0701
H -1.8721 -3.1828 0.8481
C -0.1403 1.5565 -0.0317
H -2.8401 -2.2797 -0.3299
H 2.0852 -0.5036 3.3653
C -0.7937 -1.5680 -0.0994
H 1.0670 0.0498 0.8367
H -1.7389 1.2269 3.9527
C -1.8491 -2.6737 -0.1149
C -0.1697 0.2481 -5.8701
C 0.8211 -1.3260 -2.8856
H 3.8064 -2.5322 -0.8048
H 1.0235 1.9936 -5.9838
H -1.6135 -3.4154 -0.8780
C -0.9972 -0.5566 1.0537
S 2.4224 -3.4034 1.0336
C 1.1851 -0.0902 3.8243
H -2.3470 0.7429 -1.0796

Structure: C[C@H](c1nscc1/N=C/c1c[nH]cn1)[C@@H]1CCOC[C@H]1[Si](C)(C)C

24
C10H12FN
H 1.5617 -1.6179 -1.6092
H -4.6779 0.4536 -0.4006
C -2.5962 0.1668 0.0454
C 1.4666 -0.6003 -1.2292
H 0.2531 1.7897 -0.8564
F 2.2600 -1.4028 0.8416
H -2.7905 -1.9672 0.1204
C 2.4207 -0.4276 -0.0941
H -0.4836 -2.4125 -0.6165
C -2.1296 -1.1383 -0.0984
C 0.0422 -0.3432 -0.7995
N 3.2571 0.4933 0.0196
H 3.8994 1.4882 1.7187
H -2.0573 2.2357 -0.1245
H 1.7664 0.0943 -2.0096
H 3.9941 -0.2768 1.8757
C 4.1137 0.5607 1.1911
H -4.3748 -0.3310 1.1445
H -4.0969 1.4019 0.9629
C -4.0135 0.4381 0.4641
C -0.4165 0.9642 -0.6506
H 5.1471 0.6087 0.8548
C -1.7180 1.2136 -0.2344
C -0.8276 -1.3914 -0.5159

Structure: C/N=C(\F)Cc1ccc(C)cc1

23
C8H11NO3
H -0.5091 -3.0384 0.4819
H 1.5861 -1.8843 -0.3510
C 1.0086 -1.5385 0.5047
H 0.0055 1.1119 -1.2104
C -0.4325 -1.9477 0.3993
C 2.0480 1.9755 0.4729
H -2.6291 -1.3474 -1.9209
C 2.1931 0.5037 0.5565
O 3.2494 -0.0697 0.6494
O -0.9264 -1.5062 -0.8438
C -0.2268 2.0334 -0.6814
H -2.8431 -1.1064 -0.1716
C -2.3243 -1.6897 -0.9363
O 1.0034 -0.1067 0.5259
H -1.0047 -1.4951 1.2164
H 2.8999 2.5263 0.8443
H -2.5895 -2.7453 -0.8266
H 1.0438 3.7151 -0.0314
C 1.0043 2.6334 -0.0414
H -0.6436 2.7444 -1.3934
H 1.4645 -1.9179 1.4181
N -2.1055 1.4403 1.0466
C -1.2721 1.7092 0.2922

Structure: COCCOC(=O)/C=C\CC#N

27
C8H17NO
H 0.2749 -1.1656 -0.7009
O -0.2907 0.8034 -0.8271
C -0.5896 2.0343 -2.8295
H -2.4242 0.2701 -0.1901
H 1.2747 1.2377 -2.1039
H 0.5998 -2.3728 1.5709
H -1.6583 -1.9820 0.5049
H 0.1394 0.0084 -2.6778
C -0.3342 -0.4717 1.2305
H -3.0031 0.4796 1.3024
H 2.8080 -1.5388 1.4097
H 2.4317 -0.0985 2.3282
C 0.6929 -1.3486 1.9420
C 2.0609 -0.7595 1.5465
C 0.2162 0.9610 -2.1399
H -2.0299 -1.4410 2.1262
H 2.4988 -0.2364 -0.5508
N -2.7782 -0.2292 0.6165
C 0.3455 -0.2374 -0.1123
C 1.8105 0.0383 0.2465
H -0.4030 0.4981 1.7372
H 0.5402 -1.3808 3.0195
H -0.5104 2.9733 -2.2852
H -0.2248 2.1888 -3.8438
C -1.7222 -1.0921 1.1387
H 1.9147 1.1105 0.4192
H -1.6391 1.7506 -2.8775

Structure: CCO[C@H]1CCC[C@@H]1CN